## Reaction thermochemistry, computed (gas phase, 298.15 K, ±3 kJ/mol)

reaction: reaction enthalpy (kJ/mol)
- CN=C(C)C1=CCCC1Cl + O ⇌ CC(=O)C1=CCCC1Cl + CN: 6.1
- CC(=O)C1=CCCC1O + Cl ⇌ CC(=O)C1=CCCC1Cl + O: -12.6
- CC(=O)C1(O)CCCC1Cl ⇌ CC(=O)C1=CCCC1Cl + O: 35.7
- CC1=CCCC1Cl + CC=O ⇌ CC(=O)C1=CCCC1Cl + C: -37.0
- CC(=O)C1=CCCC1(Cl)Cl + Cl ⇌ CC(=O)C1=CCCC1Cl + ClCl: 107.3
- CC(=O)C1C(Cl)CCC1Cl ⇌ CC(=O)C1=CCCC1Cl + Cl: 42.3
- CC(=O)C1CCCC1Cl ⇌ CC(=O)C1=CCCC1Cl + [H][H]: 102.8
- CC(O)(C#N)C1=CCCC1Cl ⇌ CC(=O)C1=CCCC1Cl + C#N: 35.6
- NC(N)=S + O=CO ⇌ NC(=S)NC=O + O: -15.0
- NC(=S)NC(=O)O + O ⇌ NC(=S)NC=O + OO: 350.1
- COC1CCC(C(=O)O)CC1C(C)(C)C + O ⇌ COC1CCC(C=O)CC1C(C)(C)C + OO: 370.1
- COC(O)C1CCC(OC)C(C(C)(C)C)C1 ⇌ COC1CCC(C=O)CC1C(C)(C)C + CO: 43.6
- C=O + COC1CCC(C)CC1C(C)(C)C ⇌ COC1CCC(C=O)CC1C(C)(C)C + C: -42.9
- COC1CCC(C=O)CC1C(C)(C)CCl + Cl ⇌ COC1CCC(C=O)CC1C(C)(C)C + ClCl: 116.1
- COC1CCC(C=NO)CC1C(C)(C)C + O ⇌ COC1CCC(C=O)CC1C(C)(C)C + NO: 52.5
- COC1CCC(C(O)O)CC1C(C)(C)C ⇌ COC1CCC(C=O)CC1C(C)(C)C + O: 27.0
- COC1CCC(CO)CC1C(C)(C)C ⇌ COC1CCC(C=O)CC1C(C)(C)C + [H][H]: 69.9
- CN=CC1CCC(OC)C(C(C)(C)C)C1 + O ⇌ COC1CCC(C=O)CC1C(C)(C)C + CN: 20.4